Geometry, computed (isolated molecules, Å, at the energy minimum)

21
C10H7NO3
H -0.105 5.090 1.363
C -0.452 -0.892 -0.618
C 1.378 3.747 2.266
O -0.309 0.403 -0.118
H -0.871 -4.101 0.307
C 0.349 4.123 1.470
C -0.568 -1.986 0.225
H -0.862 -2.379 -3.615
C -0.785 -3.238 -0.338
H -0.484 -1.862 1.294
O 1.610 2.424 2.066
O 1.525 -0.146 1.105
C 0.690 2.066 1.146
C -0.888 -3.385 -1.717
H 2.006 4.247 2.978
H -0.469 -0.132 -2.611
C -0.556 -1.014 -1.993
N -0.086 3.023 0.752
H -1.056 -4.362 -2.146
C -0.776 -2.272 -2.543
C 0.708 0.645 0.727

Structure: O=C(Oc1ccccc1)c1ncco1